Calculated acidities of Cc1ccc([N+](=O)[O-])[nH]1 (gas phase, 298.15 K, ±0.5 kcal/mol)

ion formed,atom,deprotonation enthalpy (kcal/mol)
Cc1ccc([N+](=O)[O-])[n-]1,N,337.5